## Tautomeric equilibria (calculated, isolated molecules, 298.15 K, ±0.014 to 0.04 eV)

tautomer A: tautomer B, ΔH (A to B) (eV), ΔG (A to B) (eV)
CP(C)C1SC1S(=O)(=O)Nc1[nH][nH]c(=NN)c1OC(F)(F)F: CP(C)C1SC1S(=O)(=O)Nc1n[nH]c(NN)c1OC(F)(F)F, -0.563, -0.596
CP(C)C1SC1S(=O)(=O)N=C1NN=C(NN)C1OC(F)(F)F: CP(C)C1SC1S(=O)(=O)Nc1n[nH]c(NN)c1OC(F)(F)F, -0.190, -0.188
CP(C)C1SC1S(=O)(=O)NC1=NNC(=NN)C1OC(F)(F)F: CP(C)C1SC1S(=O)(=O)Nc1n[nH]c(NN)c1OC(F)(F)F, -0.316, -0.347
CP(C)C1SC1S(=O)(=O)N=c1[nH][nH]c(NN)c1OC(F)(F)F: CP(C)C1SC1S(=O)(=O)Nc1n[nH]c(NN)c1OC(F)(F)F, -0.369, -0.384
COc1ccc(C2CC=C2O)cc1: COc1ccc(C2CCC2=O)cc1, -0.619, -0.623
COc1ccc(C2=C(O)CC2)cc1: COc1ccc(C2CCC2=O)cc1, -0.404, -0.399
OC1=CC(F)CN1S: O=C1CC(F)CN1S, -0.855, -0.879
CCC(S)N=C(O)c1ccccc1: CCC(S)NC(=O)c1ccccc1, -0.555, -0.575
COC=C(O)SC: COCC(=O)SC, -0.716, -0.692
C=C(O)OC1OC1CCl: CC(=O)OC1OC1CCl, -1.065, -1.091